Distorted molecules: computed positions (Å) and forces (eV/Å, ±0.009); atoms in the order of the SMILES, hydrogens last

**C=C[C@@H](OC)O/C=C\C(C)(C)C**

Energy above the relaxed shape: 1.88 eV

atom x y z Fx Fy Fz
C1 -2.33 -0.32 -2.48 -0.59 -0.46 -2.04
C2 -3.01 0.20 -1.49 1.15 -0.82 1.89
C3 -2.32 0.61 -0.17 -4.09 3.23 -1.35
O4 -2.94 0.06 0.94 0.81 -1.58 0.80
C5 -2.63 -1.38 1.08 -7.04 2.17 -2.80
O6 -0.98 0.48 -0.21 0.55 -0.06 -0.40
C7 -0.36 1.19 0.76 0.06 0.06 0.74
C8 0.92 1.04 1.04 0.30 -0.08 0.66
C9 1.99 0.22 0.41 -0.88 0.70 -2.57
C10 2.62 -0.71 1.37 1.65 -2.18 -0.83
C11 1.52 -0.55 -0.82 1.58 -1.37 -1.03
C12 3.00 1.23 -0.09 2.46 -3.78 -2.28
H13 -2.75 -0.69 -3.41 -0.17 0.19 0.50
H14 -1.29 -0.34 -2.45 1.79 -0.03 0.14
H15 -4.06 0.11 -1.47 -1.05 0.43 0.17
H16 -2.71 1.74 -0.08 1.31 -1.67 0.05
H17 -3.21 -1.67 1.90 -0.36 -0.39 1.34
H18 -1.68 -1.53 1.17 5.47 -1.02 0.33
H19 -3.16 -1.85 0.19 1.30 0.06 0.83
H20 -0.98 1.85 1.37 -0.04 -0.19 -0.37
H21 1.24 1.63 1.89 0.11 0.25 0.10
H22 3.47 -1.34 0.84 -1.27 1.59 1.15
H23 2.98 -0.11 2.18 0.58 -0.21 0.81
H24 1.94 -1.50 1.70 -0.26 0.29 0.31
H25 0.73 -1.24 -0.61 -0.08 -0.79 0.44
H26 1.09 0.03 -1.59 -0.11 1.09 -0.46
H27 2.42 -1.09 -1.34 -1.55 0.74 1.19
H28 3.45 1.73 0.64 1.38 2.25 3.21
H29 2.75 1.90 -0.85 -1.30 1.12 -1.22
H30 3.94 0.69 -0.56 -1.71 0.46 0.70

**C#CCSCc1ccco1**

Energy above the relaxed shape: 9.37 eV

atom x y z Fx Fy Fz
C1 -0.43 1.93 -2.93 21.69 -8.33 15.99
C2 0.44 1.26 -1.96 -4.89 4.36 -7.47
C3 1.77 0.74 -1.28 -10.00 -0.57 5.15
S4 1.84 -0.99 -1.20 -1.14 -1.74 -0.70
C5 -0.03 -1.27 -0.83 6.00 -6.26 6.22
C6 -0.33 -0.92 0.58 -0.61 1.40 -1.99
C7 -1.05 0.19 0.88 4.11 -5.21 7.44
C8 -0.92 0.15 2.43 -3.39 3.23 -3.43
C9 -0.32 -0.99 2.64 -3.58 8.14 18.20
O10 0.16 -1.69 1.90 4.88 -7.57 -15.49
H11 -1.14 2.08 -3.35 -14.78 3.14 -8.42
H12 2.49 1.25 -1.63 5.57 3.31 -2.06
H13 1.36 1.02 -0.13 1.91 -0.08 -2.61
H14 -0.12 -2.40 -0.73 0.33 1.07 -1.29
H15 -0.60 -0.90 -1.51 -3.65 2.58 -4.15
H16 -1.54 0.89 0.43 -2.26 3.39 -3.12
H17 -1.51 0.83 3.04 0.72 -0.61 0.21
H18 0.01 -1.15 3.81 -0.92 -0.24 -2.50